# Conformers (computed, isolated molecules, atoms numbered as in the SMILES, hydrogens last, ±0.004 eV)

## COC(=O)C(=O)C(=O)c1ccco1

{"conformer": "1", "shape": "C1-O2-C3-O4 2°; O2-C3-C5-O6 -74°; C3-C5-C7-O8 -18°; C5-C7-C9-C10 -1°", "delta_e_ev": 0.000}
{"conformer": "2", "shape": "C1-O2-C3-O4 -1°; O2-C3-C5-O6 27°; C3-C5-C7-O8 59°; C5-C7-C9-C10 -174°", "delta_e_ev": 0.051}
{"conformer": "3", "shape": "C1-O2-C3-O4 0°; O2-C3-C5-O6 37°; C3-C5-C7-O8 55°; C5-C7-C9-C10 -173°", "delta_e_ev": 0.051}
{"conformer": "4", "shape": "C1-O2-C3-O4 -1°; O2-C3-C5-O6 147°; C3-C5-C7-O8 -52°; C5-C7-C9-C10 172°", "delta_e_ev": 0.077}

## O=[N+]([O-])[C@@H]1CN(Cc2ccccc2)CCO1

{"conformer": "1", "shape": "O1-N2-C4-C5 124°; C5-N6-C7-C8 -66°; N6-C7-C8-C9 134°; N2 on C4 axial; C7 on N6 equatorial", "delta_e_ev": 0.000}
{"conformer": "2", "shape": "O1-N2-C4-C5 -57°; C5-N6-C7-C8 -172°; N6-C7-C8-C9 -126°; N2 on C4 axial; C7 on N6 equatorial", "delta_e_ev": 0.001}
{"conformer": "3", "shape": "O1-N2-C4-C5 126°; C5-N6-C7-C8 63°; N6-C7-C8-C9 90°; N2 on C4 axial; C7 on N6 equatorial", "delta_e_ev": 0.052}

## CSCC(=O)SCOC(C)=O

{"conformer": "1", "shape": "C1-S2-C3-C4 67°; S2-C3-C4-O5 -89°; C3-C4-S6-C7 -176°; C4-S6-C7-O8 82°; S6-C7-O8-C9 179°", "delta_e_ev": 0.000}
{"conformer": "2", "shape": "C1-S2-C3-C4 -68°; S2-C3-C4-O5 88°; C3-C4-S6-C7 178°; C4-S6-C7-O8 84°; S6-C7-O8-C9 -178°", "delta_e_ev": 0.004}
{"conformer": "3", "shape": "C1-S2-C3-C4 -69°; S2-C3-C4-O5 85°; C3-C4-S6-C7 178°; C4-S6-C7-O8 179°; S6-C7-O8-C9 -86°", "delta_e_ev": 0.074}
{"conformer": "4", "shape": "C1-S2-C3-C4 -66°; S2-C3-C4-O5 89°; C3-C4-S6-C7 177°; C4-S6-C7-O8 -179°; S6-C7-O8-C9 88°", "delta_e_ev": 0.077}
{"conformer": "5", "shape": "C1-S2-C3-C4 69°; S2-C3-C4-O5 -85°; C3-C4-S6-C7 -176°; C4-S6-C7-O8 180°; S6-C7-O8-C9 -178°", "delta_e_ev": 0.106}